# Calculated bond lengths and angles of C=C[C@@H]([SiH3])S/C=C/[N+](=O)[O-] (gas phase, atoms numbered as in the SMILES, hydrogens last)

bond: length (Å)
C1=C2: 1.334
C2-C3: 1.493
C3-Si4: 1.893
C3-S5: 1.819
S5-C6: 1.729
C6=C7: 1.334
C7-N8: 1.447
N8=O9: 1.226
N8-O10: 1.224

angle: value (degrees)
C1-C2-C3: 123.7
C2-C3-Si4: 110.9
C2-C3-S5: 111.8
Si4-C3-S5: 107.6
C3-S5-C6: 100.5
S5-C6-C7: 123.4
C6-C7-N8: 119.4
C7-N8-O9: 115.8
C7-N8-O10: 119.3
O9-N8-O10: 124.9